Effects of one substituent (computed, isolated molecules)

**Length of the C-O bond**

substituent,molecule,length of the C-O bond (Å)
trifluoromethoxy,CC(C)(C)N(OC(F)(F)F)C(=O)O,1.338
mercapto,CC(C)(C)N(S)C(=O)O,1.340
4-fluorophenyl,CC(C)(C)N(C(=O)O)c1ccc(F)cc1,1.357
phenyl,CC(C)(C)N(C(=O)O)c1ccccc1,1.357
cyanomethyl,CC(C)(C)N(CC#N)C(=O)O,1.358
H,CC(C)(C)NC(=O)O,1.360
propargyl,C#CCN(C(=O)O)C(C)(C)C,1.360
ethyl,CCN(C(=O)O)C(C)(C)C,1.364
silyl,CC(C)(C)N([SiH3])C(=O)O,1.364

**Length of the C:N bond**

substituent,molecule,length of the C:N bond (Å)
fluoro,N#Cc1cc(F)no1,1.302
bromo,N#Cc1cc(Br)no1,1.307
H,N#Cc1ccno1,1.308
aminomethyl,N#Cc1cc(CN)no1,1.309
benzyl,N#Cc1cc(Cc2ccccc2)no1,1.310
isopropyl,CC(C)c1cc(C#N)on1,1.310
tert-butyl,CC(C)(C)c1cc(C#N)on1,1.310
ethyl,CCc1cc(C#N)on1,1.310
carboxy,N#Cc1cc(C(=O)O)no1,1.312
amino,N#Cc1cc(N)no1,1.312
formyl,N#Cc1cc(C=O)no1,1.313
silyl,N#Cc1cc([SiH3])no1,1.315

**Length of the C=O bond**

substituent,molecule,length of the C=O bond (Å)
bromo,O=C(Br)CB(O)O,1.189
phenoxy,O=C(CB(O)O)Oc1ccccc1,1.208
hydroxy,O=C(O)CB(O)O,1.212
cyanomethyl,N#CCC(=O)CB(O)O,1.213
H,O=CCB(O)O,1.214
methoxy,COC(=O)CB(O)O,1.214
chloromethyl,O=C(CCl)CB(O)O,1.217
methylthio,CSC(=O)CB(O)O,1.217
methyl,CC(=O)CB(O)O,1.219
2-hydroxyethyl,O=C(CCO)CB(O)O,1.221
4-nitrophenyl,O=C(CB(O)O)c1ccc([N+](=O)[O-])cc1,1.221
vinyl,C=CC(=O)CB(O)O,1.224